A distorted molecule: computed positions (Å) and forces (eV/Å, ±0.009); atoms in the order of the SMILES, hydrogens last

# COCc1ccc([SiH3])cc1

Energy above the relaxed shape: 5.72 eV

| atom | x (Å) | y (Å) | z (Å) | Fx (eV/Å) | Fy (eV/Å) | Fz (eV/Å) |
| --- | --- | --- | --- | --- | --- | --- |
| C1 | -1.64 | 2.31 | 1.74 | -0.54 | 10.22 | -10.98 |
| O2 | -1.62 | 1.37 | 2.50 | 1.39 | -9.19 | 4.52 |
| C3 | -1.71 | 0.11 | 1.72 | -4.24 | 2.63 | -0.78 |
| C4 | -0.82 | -0.19 | 0.66 | 6.28 | 0.67 | -1.08 |
| C5 | -0.95 | -0.66 | -0.61 | -7.97 | 0.58 | 2.56 |
| C6 | -0.07 | -1.11 | -1.47 | 2.49 | -0.47 | -4.28 |
| C7 | 1.25 | -0.84 | -1.27 | 1.71 | -1.12 | 5.10 |
| Si8 | 2.36 | -1.36 | -2.54 | 5.31 | 3.43 | 0.29 |
| C9 | 1.70 | -0.57 | 0.30 | -3.23 | 0.39 | -7.04 |
| C10 | 0.57 | -0.08 | 0.94 | 2.91 | -0.72 | 2.30 |
| H11 | -1.41 | 3.33 | 2.02 | -0.60 | 0.10 | 1.85 |
| H12 | -0.89 | 2.51 | 0.80 | -0.32 | -1.90 | 1.52 |
| H13 | -2.57 | 2.42 | 1.03 | 0.58 | -0.26 | 1.47 |
| H14 | -2.75 | 0.09 | 1.27 | 0.63 | 0.42 | 0.38 |
| H15 | -1.76 | -0.65 | 2.38 | 0.35 | -2.26 | 2.59 |
| H16 | -2.04 | -0.69 | -0.78 | 0.39 | -0.54 | -0.96 |
| H17 | -0.30 | -1.52 | -2.50 | -0.39 | 0.68 | 1.53 |
| H18 | 2.07 | -2.45 | -3.28 | -1.48 | -2.11 | -2.15 |
| H19 | 2.93 | 0.05 | -3.36 | -1.03 | -2.26 | 0.89 |
| H20 | 3.68 | -1.96 | -1.94 | -0.89 | 0.75 | -0.17 |
| H21 | 2.78 | -0.53 | 0.44 | -0.62 | 0.28 | 0.71 |
| H22 | 0.95 | 0.25 | 1.86 | -0.75 | 0.70 | 1.71 |